## Calculated molecules in contact (gas phase, best geometry found, against the relaxed molecules far apart, from a machine-learned potential, ±0.004 eV)

| pair | interaction energy (eV) | closest contact |
| --- | --- | --- |
| N#Cc1ccccc1 with OO | -0.302 | N···H 2.01 Å |